# Bond lengths and angles of O=C[C@H]1C[C@H](OCOC(F)(F)F)[C@]2(CO)CO[C@@H]3S[C@@]132 (calculated, isolated molecules, atoms numbered as in the SMILES, hydrogens last)

bond	length (Å)
O1=C2	1.205
C2-C3	1.519
C3-C4	1.551
C4-C5	1.556
C5-O6	1.427
O6-C7	1.369
C7-O8	1.450
O8-C9	1.336
C9-F10	1.343
C9-F11	1.320
C9-F12	1.336
C5-C13	1.532
C13-C14	1.547
C14-O15	1.412
C13-C16	1.523
C16-O17	1.458
O17-C18	1.400
C18-S19	1.823
S19-C20	1.847
C20-C3	1.510
C20-C13	1.518
C20-C18	1.467

angle	value (degrees)
O1-C2-C3	124.1
C2-C3-C4	114.6
C2-C3-C20	114.3
C4-C3-C20	101.4
C3-C4-C5	108.5
C4-C5-O6	109.1
C4-C5-C13	103.2
O6-C5-C13	113.2
C5-O6-C7	114.6
O6-C7-O8	110.1
C7-O8-C9	116.2
O8-C9-F10	112.5
O8-C9-F11	108.5
O8-C9-F12	112.7